Conformers, calculated (gas phase, atoms numbered as in the SMILES, hydrogens last, ±0.1 kcal/mol)

**CC[C@H]1C[C@@]1(NC)NC(=O)c1nccnn1**

| conformer | shape | ΔE (kcal/mol) |
| --- | --- | --- |
| 1 | C1-C2-C3-C4 -155°; C4-C5-N6-C7 -156°; C4-C5-N8-C9 -84°; C5-N8-C9-O10 4°; N8-C9-C11-N12 -176° | 0.00 |
| 2 | C1-C2-C3-C4 -155°; C4-C5-N6-C7 87°; C4-C5-N8-C9 -53°; C5-N8-C9-O10 0°; N8-C9-C11-N12 180° | 1.50 |
| 3 | C1-C2-C3-C4 -155°; C4-C5-N6-C7 -156°; C4-C5-N8-C9 -84°; C5-N8-C9-O10 4°; N8-C9-C11-N12 5° | 1.64 |
| 4 | C1-C2-C3-C4 -155°; C4-C5-N6-C7 69°; C4-C5-N8-C9 -50°; C5-N8-C9-O10 6°; N8-C9-C11-N12 -176° | 3.38 |

**COC(=O)c1n[nH]c2c(Cl)ncc([Si](C)(C)C)c12**

| conformer | shape | ΔE (kcal/mol) |
| --- | --- | --- |
| 1 | C1-O2-C3-O4 -1°; O2-C3-C5-N6 -13°; C12-C13-Si14-C15 -109° | 0.00 |
| 2 | C1-O2-C3-O4 0°; O2-C3-C5-N6 1°; C12-C13-Si14-C15 112° | 0.30 |
| 3 | C1-O2-C3-O4 -2°; O2-C3-C5-N6 143°; C12-C13-Si14-C15 -103° | 1.82 |

**CC[C@H]1CC[C@H](Br)[C@H](CCCC2CC2)C[C@H]1S(C)(=O)=O**

| conformer | shape | ΔE (kcal/mol) |
| --- | --- | --- |
| 1 | C1-C2-C3-C4 63°; C6-C8-C9-C10 61°; C8-C9-C10-C11 171°; C9-C10-C11-C12 179°; C10-C11-C12-C13 -84° | 0.00 |
| 2 | C1-C2-C3-C4 169°; C6-C8-C9-C10 170°; C8-C9-C10-C11 -57°; C9-C10-C11-C12 179°; C10-C11-C12-C13 -153° | 0.49 |
| 3 | C1-C2-C3-C4 62°; C6-C8-C9-C10 58°; C8-C9-C10-C11 173°; C9-C10-C11-C12 -179°; C10-C11-C12-C13 154° | 1.10 |
| 4 | C1-C2-C3-C4 62°; C6-C8-C9-C10 60°; C8-C9-C10-C11 175°; C9-C10-C11-C12 65°; C10-C11-C12-C13 149° | 1.37 |
| 5 | C1-C2-C3-C4 63°; C6-C8-C9-C10 61°; C8-C9-C10-C11 171°; C9-C10-C11-C12 179°; C10-C11-C12-C13 153° | 1.65 |